# Enthalpies of isomers, calculated (gas phase, 298.15 K)

## C11H11FO2 (±3 kJ/mol)

| isomer | enthalpy above the lowest of these (kJ/mol) |
| --- | --- |
| O=C[C@@H](/C=C/CF)Oc1ccccc1 | 144.2 |
| CC(=O)[C@@H](O)/C=C/c1ccc(F)cc1 | 54.0 |
| C=C[C@@H](O/C=C\F)Oc1ccccc1 | 204.9 |
| C=C[C@@H](Cc1ccc(F)cc1)C(=O)O | 0.0 |

## C17H23N3O2S (±1.4 kJ/mol)

| isomer | enthalpy above the lowest of these (kJ/mol) |
| --- | --- |
| O=C(Nc1ccccc1)[C@@H]1C[C@@]2(/C=N\O)SCCC[C@H]2CCN1 | 13.6 |
| O=C(Nc1ccccc1)[C@@H]1C[C@@]2(/C=N\O)SCCC[C@@H]2CCN1 | 26.6 |
| O=C(Nc1ccccc1)[C@@H]1C[C@@]2(/C=N/O)SCCC[C@@H]2CCN1 | 0.0 |
| O=C(Nc1ccccc1)[C@@H]1C[C@@]2(/C=N/O)SCCC[C@H]2CCN1 | 2.6 |

## C7H11N (±0.8 kJ/mol)

| isomer | enthalpy above the lowest of these (kJ/mol) |
| --- | --- |
| C#CCN(C)/C=C/C | 0.0 |
| C#CCN(C)/C=C\C | 13.9 |

## C8H9N (±1.7 kJ/mol)

| isomer | enthalpy above the lowest of these (kJ/mol) |
| --- | --- |
| C=Cc1ccc(C)cn1 | 47.3 |
| C=Cc1ncccc1C | 50.6 |
| C=Cc1cc(C)ccn1 | 44.1 |
| C=Cc1cc2c([nH]1)CC2 | 229.7 |
| c1cc2c(cn1)CCC2 | 0.0 |
| C=C/C=C/n1cccc1 | 133.9 |

## C7H13N (±0.8 kJ/mol)

| isomer | enthalpy above the lowest of these (kJ/mol) |
| --- | --- |
| CC[C@@H]1C[N@]1C1CC1 | 11.5 |
| CC[C@@H]1C[N@@]1C1CC1 | 0.0 |

## C8H12O (±1.7 kJ/mol)

| isomer | enthalpy above the lowest of these (kJ/mol) |
| --- | --- |
| C=C/C=C/C(=C)CCO | 0.0 |
| C#CC[C@@H](O)CC(=C)C | 60.7 |
| C=C(C)/C=C/C=C/OC | 17.8 |

## C15H16 (±1 kJ/mol)

| isomer | enthalpy above the lowest of these (kJ/mol) |
| --- | --- |
| C#C[C@@H]1C=CCC[C@@H]1c1ccc(C)cc1 | 2.9 |
| C#C[C@@H]1C=CCC[C@H]1c1ccc(C)cc1 | 0.0 |

## C9H18ClNS2 (±1 kJ/mol)

| isomer | enthalpy above the lowest of these (kJ/mol) |
| --- | --- |
| C[C@@H]1C[C@](SCCl)(N(C)C)CCS1 | 6.0 |
| C[C@@H]1C[C@@](SCCl)(N(C)C)CCS1 | 0.0 |